Calculated vibrations of CCc1cccc(Cc2ccccc2)c1, C15H16 (isolated molecules, harmonic):

Harmonic vibrations (cm^-1): 11, 18, 26, 60, 129, 182, 211, 233, 285, 306, 313, 395, 410, 447, 465, 512, 556, 581, 629, 656, 709, 716, 730, 763, 791, 799, 832, 860, 899, 914, 916, 927, 956, 989, 991, 1002, 1005, 1018, 1019, 1051, 1075, 1093, 1099, 1121, 1172, 1178, 1188, 1197, 1201, 1224, 1268, 1275, 1306, 1340, 1342, 1350, 1362, 1371, 1412, 1476, 1482, 1492, 1496, 1504, 1514, 1526, 1532, 1632, 1637, 1652, 1658, 3034, 3036, 3042, 3079, 3083, 3116, 3118, 3150, 3168, 3169, 3174, 3174, 3185, 3194, 3196, 3206
Zero-point energy: 697 kJ/mol
Entropy at 298.15 K (vibrations below 60 cm^-1 counted as 60): 481.9 J/(mol K)
Rotational constants (GHz): 1.012, 0.349, 0.306